**Computed bond strengths (gas phase, 298.15 K, from a machine-learned potential, ±0.5 kcal/mol)**

C=CCC(=N)OCc1ccccc1:

bond: radicals formed | bond dissociation enthalpy (kcal/mol)
C-C: vinyl radical, [CH]=C + [CH2]C(=N)OCc1ccccc1 | 95.0
C-C: allyl radical, [CH2]C=C + N=[C]OCc1ccccc1 | 79.8
C-O: C=CC[C]=N + [O]Cc1ccccc1 | 99.0
C-O: C=CCC(=N)[O] + benzyl radical, [CH2]c1ccccc1 | 68.3
C-C: [CH2]OC(=N)CC=C + phenyl radical, [c]1ccccc1 | 101.4
C-H: [CH]=CCC(=N)OCc1ccccc1 + hydrogen atom, [H] | 111.5
C-H: C=[C]CC(=N)OCc1ccccc1 + hydrogen atom, [H] | 108.4
C-H: C=C[CH]C(=N)OCc1ccccc1 + hydrogen atom, [H] | 81.8
N-H: C=CCC(=[N])OCc1ccccc1 + hydrogen atom, [H] | 99.2
C-H: C=CCC(=N)O[CH]c1ccccc1 + hydrogen atom, [H] | 88.8
C-H: C=CCC(=N)OCc1[c]cccc1 + hydrogen atom, [H] | 112.7
C-H: C=CCC(=N)OCc1c[c]ccc1 + hydrogen atom, [H] | 112.6
C-H: C=CCC(=N)OCc1cc[c]cc1 + hydrogen atom, [H] | 112.7

C=CCCC(=N)OC:

C-C: vinyl radical, [CH]=C + [CH2]CC(=N)OC | 100.1
C-C: allyl radical, [CH2]C=C + [CH2]C(=N)OC | 68.8
C-C: [CH2]CC=C + CO[C]=N | 94.5
C-O: C=CCC[C]=N + methoxy radical, C[O] | 97.7
C-O: C=CCCC(=N)[O] + methyl radical, [CH3] | 78.2
C-H: [CH]=CCCC(=N)OC + hydrogen atom, [H] | 111.1
C-H: C=[C]CCC(=N)OC + hydrogen atom, [H] | 108.0
C-H: C=C[CH]CC(=N)OC + hydrogen atom, [H] | 86.1
C-H: C=CC[CH]C(=N)OC + hydrogen atom, [H] | 92.9
N-H: C=CCCC(=[N])OC + hydrogen atom, [H] | 98.0
C-H: [CH2]OC(=N)CCC=C + hydrogen atom, [H] | 99.1